Reaction enthalpies from bond strengths, computed (gas phase, 298.15 K, bond dissociation enthalpies in kcal/mol, from a machine-learned potential, ±0.5 kcal/mol):

CC(C)(C)CC(=O)OCBr + [H][H] → COC(=O)CC(C)(C)C + Br
Broken: C-Br in CC(C)(C)CC(=O)OCBr 68.5, H-H in [H][H] 104.1
Formed: C-H in COC(=O)CC(C)(C)C 99.2, Br-H in Br 87.2
ΔH = 172.6 - 186.4 = -13.8 kcal/mol

COc1oncc1CO + F → COc1oncc1F + CO
Broken: C-C in COc1oncc1CO 107.7, F-H in F 136.3
Formed: C-F in COc1oncc1F 123.9, C-H in CO 96.0
ΔH = 244.0 - 219.9 = 24.1 kcal/mol